Tautomeric equilibria, computed (isolated molecules, 298.15 K, from a machine-learned potential, ±1.5 kJ/mol):

| tautomer A | tautomer B | ΔH (A to B) (kJ/mol) | ΔG (A to B) (kJ/mol) | B at equilibrium (%) |
| --- | --- | --- | --- | --- |
| N#CCc1cn[nH]n1 | N#CCc1cnn[nH]1 | 21.8 | 21.7 | <1 |
| N#CCc1c[nH]nn1 | N#CCc1cnn[nH]1 | 11.7 | 11.7 | <1 |